Electron affinities of radicals (computed, gas phase, 298.15 K, ±0.5 kcal/mol):

| radical | anion | electron affinity (kcal/mol) |
| --- | --- | --- |
| [NH]PCc1cccs1 | [NH-]PCc1cccs1 | 40.5 |